Relaxed molecules: calculated positions (Å); atoms in the order of the SMILES, hydrogens last

atom x y z
O1 -2.318 1.824 0.429
C2 -2.493 0.691 0.801
O3 -3.646 0.279 1.370
C4 -1.517 -0.410 0.707
C5 -0.306 -0.196 0.170
C6 0.702 -1.228 0.044
C7 1.923 -1.026 -0.489
Si8 2.557 0.595 -1.164
H9 -4.223 1.052 1.393
H10 -1.815 -1.379 1.083
H11 -0.083 0.806 -0.184
H12 0.426 -2.211 0.412
H13 2.586 -1.884 -0.523
H14 1.705 1.072 -2.271
H15 3.927 0.385 -1.665
H16 2.577 1.629 -0.112

Bonds of each atom but hydrogen, with their lengths:
O1: C2 1.205
C2: O1 1.205, O3 1.350, C4 1.474
O3: C2 1.350, H9 0.965
C4: C2 1.474, C5 1.342, H10 1.081
C5: C4 1.342, C6 1.448, H11 1.086
C6: C5 1.448, C7 1.347, H12 1.085
C7: C6 1.347, Si8 1.867, H13 1.085
Si8: C7 1.867, H14 1.476, H15 1.474, H16 1.475

Double bonds: O1=C2, C4=C5, C6=C7

C4=C5 E: C2 and C6 on opposite sides
C6=C7 Z: C5 and Si8 on the same side

SMILES: O=C(O)/C=C/C=C\[SiH3]

atom x y z
C1 0.588 0.991 2.114
C2 0.331 0.166 1.089
C3 0.149 0.694 -0.262
C4 -0.131 -0.048 -1.339
C5 -0.294 0.508 -2.711
F6 -0.131 1.881 -2.727
C7 0.240 -1.317 1.323
O8 -1.043 -1.851 1.018
H9 0.730 0.612 3.117
H10 0.667 2.060 1.967
H11 0.257 1.766 -0.381
H12 -0.278 -1.117 -1.251
H13 -1.288 0.289 -3.102
H14 0.445 0.082 -3.392
H15 0.513 -1.534 2.358
H16 0.936 -1.847 0.674
H17 -1.692 -1.338 1.502

Bonds of each atom but hydrogen, with their lengths:
C1: C2 1.341, H9 1.082, H10 1.082
C2: C1 1.341, C3 1.462, C7 1.504
C3: C2 1.462, C4 1.337, H11 1.084
C4: C3 1.337, C5 1.489, H12 1.083
C5: C4 1.489, F6 1.383, H13 1.090, H14 1.091
F6: C5 1.383
C7: C2 1.504, O8 1.423, H15 1.092, H16 1.089
O8: C7 1.423, H17 0.958

Double bonds: C1=C2, C3=C4

C3=C4 E: C2 and C5 on opposite sides

SMILES: C=C(/C=C/CF)CO

atom x y z
Br1 -1.399 -2.942 1.064
C2 -0.616 -1.440 0.189
C3 0.404 -0.641 0.929
C4 1.515 -0.041 0.181
C5 1.300 0.821 -0.831
C6 -0.025 1.351 -1.108
C7 -1.092 1.003 -0.365
C8 -1.016 -0.073 0.632
H9 -0.465 -1.618 -0.864
H10 0.595 -0.959 1.943
H11 2.523 -0.296 0.480
H12 2.139 1.223 -1.381
H13 -0.121 2.126 -1.855
H14 -2.032 1.526 -0.475
H15 -1.708 -0.039 1.461

Bonds of each atom but hydrogen, with their lengths:
Br1: C2 1.906
C2: Br1 1.906, C3 1.492, C8 1.492, H9 1.079
C3: C2 1.492, C4 1.468, C8 1.558, H10 1.080
C4: C3 1.468, C5 1.347, H11 1.082
C5: C4 1.347, C6 1.454, H12 1.081
C6: C5 1.454, C7 1.346, H13 1.081
C7: C6 1.346, C8 1.469, H14 1.081
C8: C2 1.492, C3 1.558, C7 1.469, H15 1.080

Double bonds: C4=C5, C6=C7

SMILES: Br[C@@H]1[C@H]2C=CC=C[C@@H]12

atom x y z
C1 -2.637 0.252 -0.507
O2 -1.589 0.075 0.424
C3 -0.814 1.248 0.557
C4 0.413 0.913 1.376
N5 1.379 0.091 0.677
C6 2.585 0.582 0.291
O7 3.408 -0.044 -0.345
C8 1.038 -1.242 0.258
C9 0.491 -1.286 -1.151
O10 0.355 -0.352 -1.893
O11 0.173 -2.551 -1.485
H12 -3.205 -0.673 -0.532
H13 -3.296 1.070 -0.203
H14 -2.235 0.466 -1.500
H15 -1.396 2.026 1.067
H16 -0.515 1.617 -0.430
H17 0.099 0.407 2.292
H18 0.915 1.838 1.660
H19 2.753 1.613 0.633
H20 0.289 -1.662 0.926
H21 1.931 -1.866 0.282
H22 -0.142 -2.521 -2.397

Bonds of each atom but hydrogen, with their lengths:
C1: O2 1.413, H12 1.086, H13 1.094, H14 1.092
O2: C1 1.413, C3 1.412
C3: O2 1.412, C4 1.513, H15 1.097, H16 1.095
C4: C3 1.513, N5 1.448, H17 1.093, H18 1.090
N5: C4 1.448, C6 1.358, C8 1.438
C6: N5 1.358, O7 1.214, H19 1.099
O7: C6 1.214
C8: N5 1.438, C9 1.512, H20 1.088, H21 1.090
C9: C8 1.512, O10 1.201, O11 1.346
O10: C9 1.201
O11: C9 1.346, H22 0.965

Double bonds: C6=O7, C9=O10

SMILES: COCCN(C=O)CC(=O)O

atom x y z
C1 -0.442 -3.477 0.361
O2 -0.115 -2.708 -0.784
C3 -0.703 -1.464 -0.772
C4 -0.029 -0.428 -1.271
O5 1.252 -0.567 -1.734
C6 -0.555 0.960 -1.373
C7 0.215 1.921 -0.473
C8 -0.131 1.765 0.994
C9 0.869 2.321 1.974
O10 -1.159 1.238 1.358
H11 0.019 -4.452 0.232
H12 -1.523 -3.597 0.448
H13 -0.062 -3.005 1.269
H14 -1.706 -1.380 -0.379
H15 1.488 -1.494 -1.617
H16 -0.476 1.293 -2.409
H17 -1.606 0.964 -1.092
H18 1.291 1.804 -0.609
H19 -0.015 2.959 -0.735
H20 1.757 1.688 1.964
H21 0.446 2.338 2.974
H22 1.183 3.320 1.676

Bonds of each atom but hydrogen, with their lengths:
C1: O2 1.418, H11 1.086, H12 1.091, H13 1.092
O2: C1 1.418, C3 1.376
C3: O2 1.376, C4 1.333, H14 1.081
C4: C3 1.333, O5 1.369, C6 1.488
O5: C4 1.369, H15 0.964
C6: C4 1.488, C7 1.525, H16 1.091, H17 1.088
C7: C6 1.525, C8 1.515, H18 1.091, H19 1.095
C8: C7 1.515, C9 1.506, O10 1.211
C9: C8 1.506, H20 1.091, H21 1.086, H22 1.089
O10: C8 1.211

Double bonds: C3=C4, C8=O10

C3=C4 Z: O2 and O5 on the same side

SMILES: CO/C=C(\O)CCC(C)=O

atom x y z
C1 1.508 -1.069 3.087
S2 0.525 -2.241 2.156
O3 -0.875 -1.757 2.217
C4 1.199 -1.848 0.497
C5 1.206 -0.412 0.055
C6 2.324 0.274 0.235
O7 3.310 0.862 0.402
C8 0.078 0.244 -0.634
C9 0.301 1.349 -1.467
C10 -0.749 1.972 -2.117
C11 -2.049 1.484 -1.960
C12 -3.140 2.119 -2.638
N13 -4.019 2.635 -3.188
C14 -2.279 0.380 -1.141
C15 -1.226 -0.233 -0.476
H16 1.222 -1.189 4.128
H17 1.271 -0.063 2.744
H18 2.568 -1.293 2.964
H19 0.590 -2.443 -0.184
H20 2.204 -2.275 0.504
H21 1.307 1.719 -1.621
H22 -0.569 2.824 -2.757
H23 -3.287 0.011 -1.011
H24 -1.423 -1.049 0.203

Bonds of each atom but hydrogen, with their lengths:
C1: S2 1.791, H16 1.086, H17 1.089, H18 1.090
S2: C1 1.791, O3 1.483, C4 1.833
O3: S2 1.483
C4: S2 1.833, C5 1.503, H19 1.090, H20 1.092
C5: C4 1.503, C6 1.324, C8 1.476
C6: C5 1.324, O7 1.160
O7: C6 1.160
C8: C5 1.476, C9 1.402, C15 1.397
C9: C8 1.402, C10 1.383, H21 1.083
C10: C9 1.383, C11 1.397, H22 1.081
C11: C10 1.397, C12 1.433, C14 1.394
C12: C11 1.433, N13 1.158
N13: C12 1.158
C14: C11 1.394, C15 1.388, H23 1.081
C15: C8 1.397, C14 1.388, H24 1.080

Double bonds: S2=O3, C5=C6, C6=O7
Triple bond: C12#N13
Aromatic bonds: C8:C9, C8:C15, C9:C10, C10:C11, C11:C14, C14:C15

SMILES: C[S@@](=O)CC(=C=O)c1ccc(C#N)cc1